Reaction enthalpies from bond strengths (calculated, gas phase, 298.15 K, bond dissociation enthalpies in kJ/mol, ±3 kJ/mol)

O=C(CCl)Nc1cccc(C(=O)O)c1 + Cl (hydrogen chloride) → O=C(CCl)Nc1cccc(Cl)c1 + O=CO (formic acid): ΔH 62.5 kJ/mol
  broken: C-C in O=C(CCl)Nc1cccc(C(=O)O)c1 447.2, Cl-H in Cl (hydrogen chloride) 431.1
  formed: C-Cl in O=C(CCl)Nc1cccc(Cl)c1 404.2, C-H in O=CO (formic acid) 411.6